**Computed enthalpies of isomers (gas phase, 298.15 K)**

C8H6N2O4S (±0.7 kcal/mol)

isomer,relative enthalpy (kcal/mol)
O=[N+]([O-])C(=S)Cc1ccc([N+](=O)[O-])cc1,131.1
O=S(=O)(c1cnoc1)c1ncccc1O,44.2
CS(=O)(=O)c1cc(C#N)cc(C(=O)O)n1,0.0

C7H11OP (±0.19 kcal/mol)

isomer,relative enthalpy (kcal/mol)
CP(C)/C=C\C=C/C=O,3.5
CP(C)/C=C/C=C\C=O,2.6
CP(C)/C=C\C=C\C=O,0.6
CP(C)/C=C/C=C/C=O,0.0

C8H10FNO (±0.5 kcal/mol)

isomer,relative enthalpy (kcal/mol)
CN(C)c1ccc(F)c(O)c1,22.2
NCc1cccc(OCF)c1,19.1
OCCNc1cccc(F)c1,17.0
O[C@H](CCF)c1ccncc1,16.5
Nc1cccc(CCO)c1F,9.7
Nc1ccc(C[C@H](O)F)cc1,0.0